Calculated positions (nm) and forces (kJ/mol/nm, ±9), one bond to hydrogen stretched or pressed. Atoms in the order of the SMILES, hydrogens last

molecule,bond,relaxed length (nm),length (nm),"force on H, away from its neighbour (kJ/mol/nm)",energy above the relaxed shape (kJ/mol)
OCCC=C=CF,C2–H9,0.1088,0.1414,-4316,95.8

OCCC=C=CF:

atom,x (nm),y (nm),z (nm),Fx (kJ/mol/nm),Fy (kJ/mol/nm),Fz (kJ/mol/nm)
O1,0.1750,0.0189,-0.0864,-176,-174,-383
C2,0.0609,-0.0536,-0.1282,776,-776,-3219
C3,-0.0665,0.0285,-0.1221,50,-30,-318
C4,-0.1105,0.0635,0.0176,62,-38,14
C5,-0.0537,0.0187,0.1266,18,-3,35
C6,0.0054,-0.0284,0.2330,4,-2,1
F7,0.1095,0.0362,0.2903,-12,0,-3
H8,0.1661,0.0373,0.0074,-44,-36,69
H9,0.0861,-0.0914,-0.2621,-783,1125,4093
H10,0.0491,-0.1450,-0.0691,91,-74,-286
H11,-0.0522,0.1211,-0.1782,-5,-1,2
H12,-0.1475,-0.0260,-0.1714,24,11,14
H13,-0.1950,0.1309,0.0272,-4,-5,-18
H14,-0.0208,-0.1194,0.2846,-1,2,-1